## Calculated conformers (gas phase, atoms numbered as in the SMILES, hydrogens last, ±0.4 kJ/mol)

### NC(=O)CNCC=O

conformer: shape | ΔE (kJ/mol)
1: H9-N1-C2-O3 175°; N1-C2-C4-N5 -19°; C2-C4-N5-C6 -83°; C4-N5-C6-C7 -75°; N5-C6-C7-O8 -8° | 0.00
2: H9-N1-C2-O3 -177°; N1-C2-C4-N5 17°; C2-C4-N5-C6 -168°; C4-N5-C6-C7 -162°; N5-C6-C7-O8 12° | 3.17
3: H9-N1-C2-O3 -5°; N1-C2-C4-N5 14°; C2-C4-N5-C6 -165°; C4-N5-C6-C7 -72°; N5-C6-C7-O8 -8° | 3.49
4: H9-N1-C2-O3 -8°; N1-C2-C4-N5 168°; C2-C4-N5-C6 -66°; C4-N5-C6-C7 162°; N5-C6-C7-O8 -10° | 8.76

### NC(=O)CNCCl

1: H8-N1-C2-O3 6°; N1-C2-C4-N5 -16°; C2-C4-N5-C6 -83°; C4-N5-C6-Cl7 -65° | 0.00
2: H8-N1-C2-O3 -6°; N1-C2-C4-N5 16°; C2-C4-N5-C6 -161°; C4-N5-C6-Cl7 -62° | 0.86
3: H8-N1-C2-O3 11°; N1-C2-C4-N5 -22°; C2-C4-N5-C6 107°; C4-N5-C6-Cl7 -71° | 6.87
4: H8-N1-C2-O3 169°; N1-C2-C4-N5 100°; C2-C4-N5-C6 -58°; C4-N5-C6-Cl7 -57° | 11.75
5: H8-N1-C2-O3 -3°; N1-C2-C4-N5 18°; C2-C4-N5-C6 83°; C4-N5-C6-Cl7 -172° | 16.64

### NC(=O)CNCO

1: H8-N1-C2-O3 -170°; N1-C2-C4-N5 -169°; C2-C4-N5-C6 81°; C4-N5-C6-O7 -47°; N5-C6-O7-H15 -49°; hydrogen bond O7-H···O3 2.25 Å | 0.00
2: H8-N1-C2-O3 4°; N1-C2-C4-N5 -157°; C2-C4-N5-C6 -71°; C4-N5-C6-O7 86°; N5-C6-O7-H15 -49°; hydrogen bond O7-H···O3 1.85 Å | 2.26
3: H8-N1-C2-O3 -180°; N1-C2-C4-N5 -25°; C2-C4-N5-C6 -79°; C4-N5-C6-O7 -63°; N5-C6-O7-H15 85° | 3.54
4: H8-N1-C2-O3 -176°; N1-C2-C4-N5 17°; C2-C4-N5-C6 85°; C4-N5-C6-O7 64°; N5-C6-O7-H15 -158° | 6.15

### NCCNCC(F)(F)F

1: H10-N1-C2-C3 -169°; N1-C2-C3-N4 62°; C2-C3-N4-C5 179°; C3-N4-C5-C6 69°; N4-C5-C6-F7 -68° | 0.00
2: H10-N1-C2-C3 -164°; N1-C2-C3-N4 62°; C2-C3-N4-C5 -171°; C3-N4-C5-C6 -175°; N4-C5-C6-F7 -57° | 1.27
3: H10-N1-C2-C3 -160°; N1-C2-C3-N4 -56°; C2-C3-N4-C5 -164°; C3-N4-C5-C6 -65°; N4-C5-C6-F7 -171° | 4.38
4: H10-N1-C2-C3 156°; N1-C2-C3-N4 56°; C2-C3-N4-C5 175°; C3-N4-C5-C6 -176°; N4-C5-C6-F7 64° | 5.03
5: H10-N1-C2-C3 -68°; N1-C2-C3-N4 -62°; C2-C3-N4-C5 177°; C3-N4-C5-C6 -175°; N4-C5-C6-F7 -56° | 5.38